**Geometry, computed (isolated molecules, Å, at the energy minimum)**

15
C6H6N2O
H -0.8591 0.4712 0.0252
N -0.1315 0.0946 0.6089
O 1.9956 -0.6867 0.6608
C -0.9306 1.2553 -2.5438
H -1.8008 1.6544 -3.0034
N -2.2352 -2.1899 2.0694
C -0.4177 -0.2983 1.9648
C 0.0689 0.8007 -2.0472
C 1.2507 0.2402 -1.4032
H 0.5146 -0.6554 2.3985
C -1.4237 -1.3682 2.0281
C 1.0787 -0.1710 0.0543
H -0.7739 0.5475 2.5508
H 2.0737 0.9540 -1.4290
H 1.5903 -0.6482 -1.9343

Structure: C#CCC(=O)NCC#N

21
C8H11NO
O 1.3812 0.9695 -1.3197
H 1.9871 -1.3924 -0.2348
C 0.4141 1.3069 -0.6589
H -2.7030 3.5104 1.8946
H 1.2337 2.8980 0.4622
H 0.4085 -3.9723 0.4848
H 0.6372 -3.2833 -1.1841
C 0.3301 2.7360 -0.1247
C -0.6405 -0.8984 -0.7623
H 0.3967 3.3951 -0.9896
H -1.3511 0.8632 0.2238
H 1.7787 -2.0911 1.4386
H -0.0238 -0.9802 -1.6563
C -0.8512 3.0572 0.6675
C -0.1101 -1.8185 0.3018
H -0.6943 -1.8576 1.2120
N -0.6238 0.4981 -0.3666
C 0.5580 -3.0941 -0.1237
C -1.8401 3.2850 1.3184
C 1.3763 -1.9669 0.4452
H -1.6637 -1.1647 -1.0283

Structure: C#CCC(=O)NCC1CC1

18
C7H9NO
O -1.9010 -1.6078 0.5739
C -1.4997 0.2029 2.0617
C 0.3986 -1.1086 -0.9814
H 1.7411 0.6038 -3.6976
C -1.1636 -0.6829 0.8626
C 1.6791 -0.0421 -2.8344
H -0.3599 0.3100 -2.4846
C -0.5582 1.2789 2.3484
H 1.3480 -1.6059 -0.7769
C 0.2433 2.1559 2.5524
H -0.3582 -1.8733 -1.1499
H -1.5888 -0.4618 2.9202
H -2.4938 0.6084 1.8761
N -0.0387 -0.3674 0.1860
C 0.5365 -0.2139 -2.1731
H 0.9380 2.9340 2.7508
H 2.5814 -0.5567 -2.5305
H 0.4959 0.4266 0.4962

Structure: C#CCC(=O)NCC=C

20
C7H11NO
O 1.7998 -0.5126 -1.5459
C -0.7759 0.5261 -1.3087
H -0.8487 -1.6004 -1.4649
H -2.2548 -0.7783 -2.1162
C 1.5347 1.2753 2.8590
H 1.1646 1.7305 3.7440
H 0.0738 0.9839 0.6055
H -1.4490 1.3672 -1.1406
C 1.4750 0.0354 -0.5072
N 0.2636 0.5876 -0.2982
H -0.2967 0.6568 -2.2770
C 2.4763 0.1361 0.6431
H -3.0139 -0.2051 0.2060
H 3.3341 0.6888 0.2606
C 1.9809 0.7557 1.8669
H -2.8379 -1.9474 0.0172
H -1.6032 -1.0316 0.8693
C -2.2937 -1.0049 0.0261
C -1.5500 -0.7855 -1.2827
H 2.8210 -0.8776 0.8436

Structure: C#CCC(=O)NCCC

20
C7H9NO3
O 1.2182 3.1923 0.6681
H 0.1275 1.8411 -1.2542
H -2.0898 0.7118 -1.0902
C -0.3520 -1.1524 -1.1827
C -0.5143 1.9779 -0.3836
H 1.6616 -2.7873 2.5754
C -1.4476 0.7906 -0.2171
H -0.3261 -0.6956 0.8024
H 1.3006 -2.3912 -1.6314
C 0.9456 -2.5958 0.4332
O 0.2951 1.5248 1.8408
C 0.4663 -2.4172 -0.9323
H -1.0763 2.8984 -0.5500
H -0.1629 -3.2579 -1.2258
N -0.7252 -0.4553 -0.0899
O -0.6556 -0.8382 -2.3212
H -2.0648 0.9189 0.6693
H 1.7280 3.2490 1.4861
C 0.3506 2.1768 0.8286
C 1.3210 -2.6908 1.5745

Structure: C#CCC(=O)NCCC(=O)O

21
C7H11NO2
C -1.1202 -2.2136 -0.0134
O -0.4808 2.1839 -1.9126
H -1.2282 1.5818 -0.0801
C -0.7388 -2.6074 1.3377
C -0.3522 -1.0353 -0.6022
C 1.4354 0.6110 -0.2895
H 1.5902 2.7337 -0.2568
H 0.8274 2.0618 1.1843
C -0.3958 -2.9012 2.4551
C 0.8858 1.9781 0.0957
H -0.1107 -3.1786 3.4397
H -0.7862 3.2767 -0.2416
C -0.4838 2.2637 -0.5042
H 0.7413 -0.8790 1.0834
H -0.5375 1.2445 -2.1345
H -0.9873 -3.0455 -0.7043
H 1.5117 0.5356 -1.3723
H -2.1755 -1.9447 -0.0480
N 0.6075 -0.4947 0.1635
H 2.4310 0.4726 0.1284
O -0.6331 -0.6433 -1.7282

Structure: C#CCC(=O)NCCCO